**Enthalpies of isomers (computed, isolated molecules, 298.15 K, from a machine-learned potential, ±1.2 kJ/mol)**

**C14H25NO2S**

isomer: ΔH relative to the lowest isomer listed (kJ/mol)
- CO[C@H]1CCCC[C@H](S)[C@H]1/C=N/[C@H]1CCCOC1: 0.0
- CO[C@H]1CCCC[C@H](S)[C@H]1/C=N\[C@@H]1CCCOC1: 7.4
- CO[C@H]1CCCC[C@H](S)[C@@H]1/C=N\[C@@H]1CCCOC1: 9.7
- CO[C@H]1CCCC[C@@H](S)[C@H]1/C=N\[C@H]1CCCOC1: 17.0

**C14H17N3O4**

- CC(=O)N[C@]12CC[C@@H](C(=O)O)[C@@]1(C(=O)Nc1ccc[nH]1)C2: 0.0
- CC(=O)N[C@]12CC[C@H](C(=O)O)[C@@]1(C(=O)Nc1ccc[nH]1)C2: 1.3